Calculated reaction thermochemistry (gas phase, 298.15 K, ±2 kJ/mol)

reaction: reaction enthalpy (kJ/mol)
COC(O)CN → COC=CN + O: 66
COC(O)CN + C → CCN + COCO: 47
COC(O)CN + ClCl → COC(O)C(N)Cl + Cl: -141
COC(O)CN → COC(=O)CN + [H][H]: 18
COC(O)CN + C → CN + COC(C)O: 30
COC(O)CN + ClCl → NCC(O)OCCl + Cl: -124
COC(O)CO + ClCl → OCC(O)OCCl + Cl: -125
COC(O)CO → COC(O)C=O + [H][H]: 92
COC(O)CO + C → CO + COC(C)O: 30
COC(O)CO + C → CCO + COCO: 41
COC(O)CO → C=C(O)OC + O: 29
COC(O)CO → COC=CO + O: 65
COC(O)CO + ClCl → COC(O)(Cl)CO + Cl: -145
COC(O)CO → COC(=O)CO + [H][H]: 14
COC(O)COc1ccccc1 + C → COC(C)O + COc1ccccc1: 16
COC(O)COc1ccccc1 + O[N+](=O)[O-] → COC(O)COc1cccc([N+](=O)[O-])c1 + O: -128
COC(O)COc1ccccc1 + C → CCOc1ccccc1 + COCO: 27
COC(O)COc1ccccc1 + ClCl → COC(O)COc1cccc(Cl)c1 + Cl: -123
COC(O)COc1ccccc1 + O[N+](=O)[O-] → COC(O)COc1ccc([N+](=O)[O-])cc1 + O: -130
COC(O)COc1ccccc1 + ClCl → COC(O)C(Cl)Oc1ccccc1 + Cl: -126
COC(O)COc1ccccc1 + ClCl → COC(O)COc1ccccc1Cl + Cl: -114
COC(O)COc1ccccc1 → COC=COc1ccccc1 + O: 72